A relaxed molecule: computed positions (Å); atoms in no particular order

{"atoms": ["C", "H", "H", "O", "N", "S", "C", "H", "S", "H", "H", "N", "H", "O"],
 "positions": [[0.41, -0.37, -1.75], [0.85, -0.85, 1.55], [-1.2, 1.6, 0.14], [1.89, 0.29, 0.26], [-0.51, 0.92, 0.44], [0.83, 0.83, -0.53], [-1.01, -0.06, 1.28], [0.16, -1.3, -1.25], [-2.6, -0.03, 1.71], [-0.47, -1.66, 2.34], [1.28, -0.49, -2.38], [-0.14, -1.0, 1.67], [-0.44, 0.01, -2.32], [0.94, 2.11, -1.15]]}

SMILES: CS(=O)(=O)NC(N)=S